Conformers (calculated, gas phase, atoms numbered as in the SMILES, hydrogens last, machine-learned potential, ±0.4 kJ/mol)

NC(=O)c1nnc([C@@H](N)S(N)(=O)=O)o1:

conformer: shape | ΔE (kJ/mol)
- 1: H15-N1-C2-O3 -180°; N1-C2-C4-N5 -2°; N6-C7-C8-N9 -58°; C7-C8-N9-H18 60°; C7-C8-S10-N11 -70° | 0.0
- 2: H15-N1-C2-O3 -178°; N1-C2-C4-N5 -2°; N6-C7-C8-N9 117°; C7-C8-N9-H18 -174°; C7-C8-S10-N11 -73° | 1.1
- 3: H15-N1-C2-O3 179°; N1-C2-C4-N5 1°; N6-C7-C8-N9 152°; C7-C8-N9-H18 56°; C7-C8-S10-N11 68° | 1.7
- 4: H15-N1-C2-O3 -178°; N1-C2-C4-N5 -6°; N6-C7-C8-N9 -32°; C7-C8-N9-H18 36°; C7-C8-S10-N11 -79° | 9.4
- 5: H15-N1-C2-O3 -179°; N1-C2-C4-N5 0°; N6-C7-C8-N9 118°; C7-C8-N9-H18 47°; C7-C8-S10-N11 -80° | 9.6

Nc1ccn(C(=O)N[C@@]2(CCO)NCCCO2)n1:

- 1: H19-N1-C2-C3 -36°; C4-N5-C6-O7 0°; N5-C6-N8-C9 176°; C6-N8-C9-C10 -71°; N8-C9-C10-C11 -172°; hydrogen bond O12-H···N13 2.00 Å; hydrogen bond N13-H···O7 2.21 Å | 0.0
- 2: H19-N1-C2-C3 37°; C4-N5-C6-O7 0°; N5-C6-N8-C9 -170°; C6-N8-C9-C10 -71°; N8-C9-C10-C11 -57°; N8 on C9 equatorial; C10 on C9 axial; hydrogen bond O12-H···O17 2.10 Å | 3.9
- 3: H19-N1-C2-C3 166°; C4-N5-C6-O7 0°; N5-C6-N8-C9 -178°; C6-N8-C9-C10 -152°; N8-C9-C10-C11 177°; hydrogen bond N8-H···N18 2.12 Å; hydrogen bond O12-H···O17 1.96 Å; hydrogen bond N13-H···O7 1.97 Å | 9.7
- 4: H19-N1-C2-C3 -165°; C4-N5-C6-O7 1°; N5-C6-N8-C9 -171°; C6-N8-C9-C10 -72°; N8-C9-C10-C11 -61°; N8 on C9 equatorial; C10 on C9 axial; hydrogen bond N13-H···O7 2.29 Å | 13.6
- 5: H19-N1-C2-C3 38°; C4-N5-C6-O7 -1°; N5-C6-N8-C9 166°; C6-N8-C9-C10 -61°; N8-C9-C10-C11 -51°; hydrogen bond N13-H···O7 2.26 Å | 14.1

FC(F)C/N=C/Cl:

- 1: F1-C2-C4-N5 70°; C2-C4-N5-C6 -119° | 0.0
- 2: F1-C2-C4-N5 58°; C2-C4-N5-C6 113° | 8.7
- 3: F1-C2-C4-N5 -60°; C2-C4-N5-C6 -179° | 16.3